Computed isomers (gas phase, 298.15 K)

C11H11ClO2 (±1 kJ/mol)

isomer                           enthalpy above the lowest of these (kJ/mol)
O/C(=C/[C@@H]1CO1)Cc1ccc(Cl)cc1  20.2
O/C(=C\[C@@H]1CO1)Cc1ccc(Cl)cc1  0.0

C12H22N4O3S (±1.3 kJ/mol)

isomer                                                        enthalpy above the lowest of these (kJ/mol)
CN(C(=O)[C@@H]1CCNC1)[C@@H]1NC[C@H](S)[C@@H](C(N)=O)[C@@H]1O  21.3
CN(C(=O)[C@@H]1CCNC1)[C@@H]1NC[C@@H](S)[C@H](C(N)=O)[C@H]1O   9.6
CN(C(=O)[C@@H]1CCNC1)[C@H]1NC[C@@H](S)[C@@H](C(N)=O)[C@H]1O   8.6
CN(C(=O)[C@@H]1CCNC1)[C@H]1NC[C@@H](S)[C@@H](C(N)=O)[C@@H]1O  0.0

C6H7NO (±1.5 kJ/mol)

isomer               enthalpy above the lowest of these (kJ/mol)
C#CC[C@@H]1CN1C=O    108.1
c1coc([C@@H]2CN2)c1  0.0

C11H13BO3 (±1 kJ/mol)

isomer                     enthalpy above the lowest of these (kJ/mol)
O=C(/C=C/B(O)O)CCc1ccccc1  8.9
O=C(/C=C\B(O)O)CCc1ccccc1  0.0

C8H18N2O (±2 kJ/mol)

isomer                       enthalpy above the lowest of these (kJ/mol)
COCCN(C)/C=C/N(C)C           255.6
CCN1CCO[C@@H](N(C)C)C1       156.1
CN(C)[C@@](N)(O)CC1CCC1      151.2
CO[C@@H]1CCC[C@@H](N(C)C)N1  128.6
CC(C)CN(C)C(=O)CCN           26.4
CC(=O)NC[C@@H](CN)C(C)C      0.0

C11H20F2 (±1 kJ/mol)

isomer                           enthalpy above the lowest of these (kJ/mol)
CC(C)[C@@H]1CCC[C@@H](C(F)F)CC1  0.7
CC(C)[C@@H]1CCC[C@H](C(F)F)CC1   0.0

C14H19F3N2O3S2 (±1.4 kJ/mol)

isomer                                               enthalpy above the lowest of these (kJ/mol)
FC(F)(F)Oc1nnc(CCS[C@@H]2C[C@H]3COC[C@H]3CCCS2)o1    10.4
FC(F)(F)Oc1nnc(CCS[C@@H]2C[C@@H]3COC[C@@H]3CCCS2)o1  7.0
FC(F)(F)Oc1nnc(CCS[C@@H]2C[C@H]3COC[C@@H]3CCCS2)o1   4.4
FC(F)(F)Oc1nnc(CCS[C@@H]2C[C@@H]3COC[C@H]3CCCS2)o1   0.0

C8H12F3N (±0.9 kJ/mol)

isomer                         enthalpy above the lowest of these (kJ/mol)
FC(F)(F)[C@@]12CCNC[C@H]1CC2   69.6
FC(F)(F)[C@@]12CCNC[C@@H]1CC2  0.0